## Bond strengths, computed (isolated molecules, 298.15 K, ±0.02 eV)

### CCCCC(C)S(C)(=O)=O

| bond | radicals formed | bond dissociation enthalpy (eV) |
| --- | --- | --- |
| C-C | methyl radical, [CH3] + [CH2]CCC(C)S(C)(=O)=O | 3.889 |
| C-C | ethyl radical, [CH2]C + [CH2]CC(C)S(C)(=O)=O | 3.846 |
| C-C | [CH2]CC + [CH2]C(C)S(C)(=O)=O | 3.815 |
| C-C | [CH2]CCC + C[CH]S(C)(=O)=O | 3.873 |
| C-C | CCCC[CH]S(C)(=O)=O + methyl radical, [CH3] | 3.914 |
| C-S | C[CH]CCCC + C[S](=O)=O | 3.090 |
| C-S | CCCCC(C)[S](=O)=O + methyl radical, [CH3] | 3.067 |
| C-H | [CH2]CCCC(C)S(C)(=O)=O + hydrogen atom, [H] | 4.400 |
| C-H | C[CH]CCC(C)S(C)(=O)=O + hydrogen atom, [H] | 4.268 |
| C-H | CC[CH]CC(C)S(C)(=O)=O + hydrogen atom, [H] | 4.299 |
| C-H | CCC[CH]C(C)S(C)(=O)=O + hydrogen atom, [H] | 4.215 |
| C-H | CCCC[C](C)S(C)(=O)=O + hydrogen atom, [H] | 4.180 |
| C-H | [CH2]C(CCCC)S(C)(=O)=O + hydrogen atom, [H] | 4.360 |
| C-H | [CH2]S(=O)(=O)C(C)CCCC + hydrogen atom, [H] | 4.530 |

### CC(=O)CC(=O)c1cccc(Br)c1

| bond | radicals formed | bond dissociation enthalpy (eV) |
| --- | --- | --- |
| C-C | methyl radical, [CH3] + O=[C]CC(=O)c1cccc(Br)c1 | 3.741 |
| C-C | acetyl radical, C[C]=O + [CH2]C(=O)c1cccc(Br)c1 | 3.357 |
| C-C | [CH2]C(C)=O + O=[C]c1cccc(Br)c1 | 3.396 |
| C-C | CC(=O)C[C]=O + Brc1c[c]ccc1 | 4.274 |
| C-Br | CC(=O)CC(=O)c1c[c]ccc1 + bromine atom, [Br] | 3.540 |
| C-H | [CH2]C(=O)CC(=O)c1cccc(Br)c1 + hydrogen atom, [H] | 4.163 |
| C-H | CC(=O)[CH]C(=O)c1cccc(Br)c1 + hydrogen atom, [H] | 4.013 |
| C-H | CC(=O)CC(=O)c1[c]ccc(Br)c1 + hydrogen atom, [H] | 4.921 |
| C-H | CC(=O)CC(=O)c1c[c]cc(Br)c1 + hydrogen atom, [H] | 4.905 |
| C-H | CC(=O)CC(=O)c1cc[c]c(Br)c1 + hydrogen atom, [H] | 4.950 |
| C-H | CC(=O)CC(=O)c1[c]c(Br)ccc1 + hydrogen atom, [H] | 4.952 |

### NCC(=O)C=CCCl

| bond | radicals formed | bond dissociation enthalpy (eV) |
| --- | --- | --- |
| C-N | amino radical, [NH2] + [CH2]C(=O)C=CCCl | 3.477 |
| C-C | [CH2]N + O=[C]C=CCCl | 3.362 |
| C-C | NC[C]=O + [CH]=CCCl | 4.172 |
| C-C | [CH]=CC(=O)CN + [CH2]Cl | 4.283 |
| C-Cl | [CH2]C=CC(=O)CN + chlorine atom, [Cl] | 2.866 |
| N-H | [NH]CC(=O)C=CCCl + hydrogen atom, [H] | 4.353 |
| C-H | N[CH]C(=O)C=CCCl + hydrogen atom, [H] | 3.223 |
| C-H | NCC(=O)[C]=CCCl + hydrogen atom, [H] | 4.770 |
| C-H | NCC(=O)C=[C]CCl + hydrogen atom, [H] | 4.765 |
| C-H | NCC(=O)C=C[CH]Cl + hydrogen atom, [H] | 3.505 |